## Calculated conformers (gas phase, atoms numbered as in the SMILES, hydrogens last, from a machine-learned potential, ±0.4 kJ/mol)

### C/C(=C\c1ccc([N+](=O)[O-])cc1)CC(=O)O

| conformer | shape | energy above the lowest (kJ/mol) |
| --- | --- | --- |
| 1 | C2-C3-C4-C5 -140°; C6-C7-N8-O9 180°; C1-C2-C13-C14 -66°; C2-C13-C14-O15 -7°; C13-C14-O16-H27 179° | 0.00 |
| 2 | C2-C3-C4-C5 -142°; C6-C7-N8-O9 1°; C1-C2-C13-C14 72°; C2-C13-C14-O15 -86°; C13-C14-O16-H27 -177° | 2.47 |
| 3 | C2-C3-C4-C5 138°; C6-C7-N8-O9 -2°; C1-C2-C13-C14 79°; C2-C13-C14-O15 104°; C13-C14-O16-H27 179° | 4.87 |

### C=C[C@@H](O/C=C\CC(=O)O)C(F)F

| conformer | shape | energy above the lowest (kJ/mol) |
| --- | --- | --- |
| 1 | C1-C2-C3-O4 125°; C2-C3-O4-C5 -71°; C3-O4-C5-C6 -176°; C5-C6-C7-C8 146°; C6-C7-C8-O9 8° | 0.00 |
| 2 | C1-C2-C3-O4 2°; C2-C3-O4-C5 -102°; C3-O4-C5-C6 -151°; C5-C6-C7-C8 65°; C6-C7-C8-O9 -2° | 1.45 |
| 3 | C1-C2-C3-O4 132°; C2-C3-O4-C5 -149°; C3-O4-C5-C6 176°; C5-C6-C7-C8 -145°; C6-C7-C8-O9 -9° | 2.97 |
| 4 | C1-C2-C3-O4 128°; C2-C3-O4-C5 -165°; C3-O4-C5-C6 -156°; C5-C6-C7-C8 68°; C6-C7-C8-O9 -9° | 3.45 |
| 5 | C1-C2-C3-O4 6°; C2-C3-O4-C5 -156°; C3-O4-C5-C6 -157°; C5-C6-C7-C8 -122°; C6-C7-C8-O9 -7° | 4.00 |

### CN(C)[C@@H]1COC[C@H](C(N)=O)C1

| conformer | shape | energy above the lowest (kJ/mol) |
| --- | --- | --- |
| 1 | C1-N2-C4-C5 171°; C7-C8-C9-N10 111°; C8-C9-N10-H25 4°; N2 on C4 equatorial; C9 on C8 equatorial | 0.00 |
| 2 | C1-N2-C4-C5 75°; C7-C8-C9-N10 112°; C8-C9-N10-H25 2°; N2 on C4 equatorial; C9 on C8 equatorial | 0.26 |
| 3 | C1-N2-C4-C5 -59°; C7-C8-C9-N10 -62°; C8-C9-N10-H25 -174°; N2 on C4 equatorial; C9 on C8 equatorial | 6.78 |
| 4 | C1-N2-C4-C5 -156°; C7-C8-C9-N10 -41°; C8-C9-N10-H25 -176°; hydrogen bond N10-H···O6 2.24 Å | 13.95 |

### C#CCOc1cccc(C(F)(F)F)c1

| conformer | shape | energy above the lowest (kJ/mol) |
| --- | --- | --- |
| 1 | C2-C3-O4-C5 -73°; C3-O4-C5-C6 -176°; C8-C9-C10-F11 151° | 0.00 |
| 2 | C2-C3-O4-C5 73°; C3-O4-C5-C6 -2°; C8-C9-C10-F11 33° | 1.16 |
| 3 | C2-C3-O4-C5 180°; C3-O4-C5-C6 -180°; C8-C9-C10-F11 151° | 3.36 |
| 4 | C2-C3-O4-C5 -180°; C3-O4-C5-C6 0°; C8-C9-C10-F11 -28° | 4.77 |

### O=C(OCCc1ccccc1)OCC(F)(F)F

| conformer | shape | energy above the lowest (kJ/mol) |
| --- | --- | --- |
| 1 | O1-C2-O3-C4 -2°; C2-O3-C4-C5 -81°; O3-C4-C5-C6 -179°; C4-C5-C6-C7 87°; O1-C2-O12-C13 4° | 0.00 |
| 2 | O1-C2-O3-C4 -4°; C2-O3-C4-C5 -77°; O3-C4-C5-C6 -58°; C4-C5-C6-C7 93°; O1-C2-O12-C13 5° | 0.34 |
| 3 | O1-C2-O3-C4 -2°; C2-O3-C4-C5 -81°; O3-C4-C5-C6 -179°; C4-C5-C6-C7 -85°; O1-C2-O12-C13 -1° | 0.68 |
| 4 | O1-C2-O3-C4 5°; C2-O3-C4-C5 109°; O3-C4-C5-C6 -64°; C4-C5-C6-C7 92°; O1-C2-O12-C13 -1° | 0.79 |
| 5 | O1-C2-O3-C4 0°; C2-O3-C4-C5 -174°; O3-C4-C5-C6 68°; C4-C5-C6-C7 -86°; O1-C2-O12-C13 0° | 2.73 |

### CN(C)CC#CCCl

| conformer | shape | energy above the lowest (kJ/mol) |
| --- | --- | --- |
| 1 | C1-N2-C4-C5 -62° | 0.00 |
| 2 | C1-N2-C4-C5 -174° | 4.20 |